Calculated conformers (gas phase, atoms numbered as in the SMILES, hydrogens last, from a machine-learned potential, ±0.004 eV):

CC(=O)[C@@H](O)[C@@H](OC(F)(F)F)n1ncnn1

conformer,shape,ΔE (eV)
1,C1-C2-C4-O5 152°; C2-C4-O5-H21 22°; C2-C4-C6-O7 62°; C4-C6-O7-C8 -162°; C6-O7-C8-F9 173°; hydrogen bond O5-H···O3 2.05 Å,0.000
2,C1-C2-C4-O5 153°; C2-C4-O5-H21 21°; C2-C4-C6-O7 60°; C4-C6-O7-C8 -166°; C6-O7-C8-F9 170°; hydrogen bond O5-H···O3 2.04 Å,0.026
3,C1-C2-C4-O5 17°; C2-C4-O5-H21 67°; C2-C4-C6-O7 178°; C4-C6-O7-C8 -117°; C6-O7-C8-F9 59°; hydrogen bond O5-H···N16 2.08 Å,0.032
4,C1-C2-C4-O5 16°; C2-C4-O5-H21 73°; C2-C4-C6-O7 178°; C4-C6-O7-C8 -160°; C6-O7-C8-F9 169°; hydrogen bond O5-H···N16 2.07 Å,0.034
5,C1-C2-C4-O5 179°; C2-C4-O5-H21 4°; C2-C4-C6-O7 -43°; C4-C6-O7-C8 -142°; C6-O7-C8-F9 66°; hydrogen bond O5-H···O3 1.95 Å,0.049

NCN(C=O)C[SiH3]

conformer,shape,ΔE (eV)
1,H8-N1-C2-N3 -65°; N1-C2-N3-C4 -109°; C2-N3-C4-O5 178°; C2-N3-C6-Si7 -95°,0.000
2,H8-N1-C2-N3 -54°; N1-C2-N3-C4 105°; C2-N3-C4-O5 -178°; C2-N3-C6-Si7 -92°,0.002
3,H8-N1-C2-N3 75°; N1-C2-N3-C4 -113°; C2-N3-C4-O5 180°; C2-N3-C6-Si7 90°,0.016
4,H8-N1-C2-N3 -60°; N1-C2-N3-C4 72°; C2-N3-C4-O5 -1°; C2-N3-C6-Si7 65°,0.025
5,H8-N1-C2-N3 164°; N1-C2-N3-C4 86°; C2-N3-C4-O5 7°; C2-N3-C6-Si7 -81°,0.054

NC(=O)NC(=O)c1nc([N+](=O)[O-])[nH]c1N[C@@H](Br)[C@H](O)Cl

conformer,shape,ΔE (eV)
1,H21-N1-C2-O3 -178°; N1-C2-N4-C5 -2°; C2-N4-C5-O6 1°; N4-C5-C7-N8 2°; N8-C9-N10-O11 -1°; hydrogen bond N1-H···O6 1.94 Å; hydrogen bond N15-H···O6 2.13 Å,0.000
2,H21-N1-C2-O3 -179°; N1-C2-N4-C5 -1°; C2-N4-C5-O6 0°; N4-C5-C7-N8 2°; N8-C9-N10-O11 -1°; hydrogen bond N1-H···O6 1.94 Å; hydrogen bond N15-H···O6 2.14 Å,0.023
3,H21-N1-C2-O3 -1°; N1-C2-N4-C5 -1°; C2-N4-C5-O6 0°; N4-C5-C7-N8 -2°; N8-C9-N10-O11 -1°; hydrogen bond N1-H···O6 1.94 Å; hydrogen bond N15-H···O6 2.06 Å,0.140
4,H21-N1-C2-O3 179°; N1-C2-N4-C5 1°; C2-N4-C5-O6 0°; N4-C5-C7-N8 3°; N8-C9-N10-O11 -1°; hydrogen bond N1-H···O6 1.94 Å; hydrogen bond N15-H···O6 2.10 Å,0.158

COC(=O)c1cnc(C(=O)OC(=O)O)nn1

conformer,shape,ΔE (eV)
1,C1-O2-C3-O4 0°; O2-C3-C5-C6 178°; N7-C8-C9-O10 31°; C8-C9-O11-C12 45°; C9-O11-C12-O13 18°,0.000
2,C1-O2-C3-O4 0°; O2-C3-C5-C6 180°; N7-C8-C9-O10 1°; C8-C9-O11-C12 -180°; C9-O11-C12-O13 -180°; hydrogen bond O14-H···O10 1.68 Å,0.016
3,C1-O2-C3-O4 0°; O2-C3-C5-C6 -180°; N7-C8-C9-O10 180°; C8-C9-O11-C12 -179°; C9-O11-C12-O13 180°; hydrogen bond O14-H···O10 1.67 Å,0.017
4,C1-O2-C3-O4 0°; O2-C3-C5-C6 178°; N7-C8-C9-O10 32°; C8-C9-O11-C12 45°; C9-O11-C12-O13 19°,0.049
5,C1-O2-C3-O4 0°; O2-C3-C5-C6 0°; N7-C8-C9-O10 32°; C8-C9-O11-C12 45°; C9-O11-C12-O13 17°,0.058

CN(C)C[C@@H](O)CP(=O)(O)O

conformer,shape,ΔE (eV)
1,C1-N2-C4-C5 77°; N2-C4-C5-O6 -69°; C4-C5-O6-H21 102°; C4-C5-C7-P8 -75°; C5-C7-P8-O9 -50°; hydrogen bond O6-H···O9 1.88 Å; hydrogen bond O10-H···N2 1.60 Å,0.000
2,C1-N2-C4-C5 172°; N2-C4-C5-O6 176°; C4-C5-O6-H21 -68°; C4-C5-C7-P8 75°; C5-C7-P8-O9 51°; hydrogen bond O11-H···N2 1.68 Å,0.122
3,C1-N2-C4-C5 -160°; N2-C4-C5-O6 49°; C4-C5-O6-H21 -34°; C4-C5-C7-P8 -180°; C5-C7-P8-O9 -63°; hydrogen bond O6-H···N2 2.09 Å; hydrogen bond O10-H···O6 1.87 Å,0.138
4,C1-N2-C4-C5 77°; N2-C4-C5-O6 48°; C4-C5-O6-H21 -32°; C4-C5-C7-P8 -176°; C5-C7-P8-O9 -175°; hydrogen bond O6-H···N2 2.08 Å; hydrogen bond O10-H···O6 1.83 Å,0.145
5,C1-N2-C4-C5 -172°; N2-C4-C5-O6 -81°; C4-C5-O6-H21 -67°; C4-C5-C7-P8 48°; C5-C7-P8-O9 158°; hydrogen bond O10-H···N2 1.67 Å,0.225

C=Cc1cccc(C(=O)OCO)c1

conformer,shape,ΔE (eV)
1,C1-C2-C3-C4 172°; C6-C7-C8-O9 179°; C7-C8-O10-C11 178°; C8-O10-C11-O12 68°; O10-C11-O12-H22 -73°; hydrogen bond O12-H···O9 2.20 Å,0.000
2,C1-C2-C3-C4 -2°; C6-C7-C8-O9 180°; C7-C8-O10-C11 178°; C8-O10-C11-O12 68°; O10-C11-O12-H22 -73°; hydrogen bond O12-H···O9 2.19 Å,0.000
3,C1-C2-C3-C4 -174°; C6-C7-C8-O9 2°; C7-C8-O10-C11 -179°; C8-O10-C11-O12 -68°; O10-C11-O12-H22 73°; hydrogen bond O12-H···O9 2.19 Å,0.002
4,C1-C2-C3-C4 4°; C6-C7-C8-O9 -1°; C7-C8-O10-C11 -178°; C8-O10-C11-O12 -68°; O10-C11-O12-H22 73°; hydrogen bond O12-H···O9 2.20 Å,0.003
5,C1-C2-C3-C4 172°; C6-C7-C8-O9 -179°; C7-C8-O10-C11 179°; C8-O10-C11-O12 180°; O10-C11-O12-H22 70°,0.157